# Geometry and vibrations of C=C[C@H](C[C@H](C=C)C(F)F)[Si](C)(C)C, C11H20F2Si, computed (gas phase, Å, at the energy minimum)

34
C=C[C@H](C[C@H](C=C)C(F)F)[Si](C)(C)C C11H20F2Si
C -2.7211 -2.0081 0.8802
C 0.1395 -2.4044 1.8840
H -0.1136 -3.4350 2.1386
H -0.3921 2.6747 0.7505
C 2.7947 1.9307 -0.3466
H 4.5393 2.2972 -1.4669
C -1.3182 0.4969 -1.0488
C -2.4478 1.2077 -1.0415
C -0.4960 -2.7806 -1.0795
H -0.6882 -3.8429 -0.9206
H -3.3562 -1.6312 0.0783
C -0.5703 0.0341 0.1603
Si -0.9145 -1.8083 0.4607
H -2.9049 1.5281 -0.1134
H -0.0149 -1.7951 2.7760
H 1.4373 0.0260 0.9669
H -0.9711 0.5490 1.0413
H 1.3643 -0.3094 -0.7512
H -2.9679 -3.0586 1.0421
H 3.3340 1.7726 0.5807
C 1.3057 1.7683 -0.2844
F 1.0579 3.9946 0.4664
H 2.9454 2.3845 -2.3978
H -0.8996 0.1983 -2.0070
H 0.5566 -2.6744 -1.3470
H -2.9730 -1.4641 1.7920
H 0.8733 2.0444 -1.2493
H -1.0955 -2.4600 -1.9324
C 3.4622 2.2180 -1.4616
F 1.1484 2.4210 1.9835
C 0.9363 0.3118 0.0402
C 0.6952 2.7121 0.7281
H -2.9471 1.4783 -1.9604
H 1.2018 -2.3763 1.6387

Harmonic vibrations (cm^-1): 27, 39, 52, 59, 78, 91, 94, 141, 149, 155, 161, 177, 182, 203, 216, 227, 245, 264, 282, 322, 328, 382, 465, 504, 569, 592, 638, 650, 679, 698, 702, 734, 752, 771, 794, 829, 864, 864, 877, 897, 922, 942, 956, 1003, 1020, 1029, 1036, 1091, 1094, 1124, 1166, 1188, 1202, 1240, 1278, 1288, 1288, 1296, 1319, 1323, 1327, 1366, 1380, 1404, 1424, 1456, 1459, 1460, 1462, 1468, 1470, 1471, 1478, 1490, 1678, 1695, 3009, 3026, 3026, 3028, 3032, 3054, 3085, 3107, 3107, 3109, 3112, 3112, 3113, 3117, 3121, 3138, 3143, 3160, 3232, 3238
Zero-point energy: 7.756 eV
Entropy at 298.15 K (vibrations below 60 cm^-1 counted as 60): 588.8 J/(mol K)
Rotational constants (GHz): 0.864, 0.326, 0.309